## Heats of reaction, calculated (isolated molecules, 298.15 K, ±0.6 kcal/mol)

reaction	reaction enthalpy (kcal/mol)	Gibbs energy of reaction (kcal/mol)	log10 K
CC(C)CCCCC=O + methanol (CO) ⇌ COC(O)CCCCC(C)C	-11.7	0.9	-0.7
CC(C)CCCCC=O + hydrogen ([H][H]) ⇌ CC(C)CCCCCO	-16.0	-7.6	5.6
CC(C)CCCCC=O + methane (C) ⇌ isobutane (CC(C)C) + CCCCC=O	2.2	0.7	-0.5
CC(C)CCCCC=O + hydrogen peroxide (OO) ⇌ CC(C)CCCCC(=O)O + water (O)	-88.9	-87.5	64.1
CC(C)CCCCC=O + hydroxylamine (NO) ⇌ CC(C)CCCCC=NO + water (O)	-12.6	-11.3	8.3
CC(C)CCCCC=O + hydrogen cyanide (C#N) ⇌ CC(C)CCCCC(O)C#N	-13.1	-2.2	1.6
CC(C)CCCCC=O + chlorine (ClCl) ⇌ CC(C)CCCC(Cl)C=O + hydrogen chloride (Cl)	-28.5	-28.1	20.6
CC(C)CCCCC=O + water (O) ⇌ CC(C)CCCCC(O)O	-6.8	4.4	-3.2
CC(C)CCCCCO ⇌ CC(C)CCCCC=O + hydrogen ([H][H])	16.0	7.6	-5.6
CC(C)CCCCCO + methane (C) ⇌ propane (CCC) + CCCCCCO	3.8	1.8	-1.3
CC(C)CCCCCO + methane (C) ⇌ ethane (CC) + CCCCCCCO	3.9	2.6	-1.9
CC(C)CCCCCO + chlorine (ClCl) ⇌ CC(C)CCCC(Cl)CO + hydrogen chloride (Cl)	-32.7	-31.7	23.2
CC(C)CCCCCO ⇌ C=CCCCC(C)C + water (O)	8.0	-3.2	2.3
CC(C)CCCCCO + chlorine (ClCl) ⇌ CC(C)CCCCC(O)Cl + hydrogen chloride (Cl)	-35.2	-34.4	25.2
CC(C)CCCCS + chlorine (ClCl) ⇌ CC(C)(Cl)CCCCS + hydrogen chloride (Cl)	-33.9	-31.6	23.2
CC(C)CCCCS + methane (C) ⇌ isobutane (CC(C)C) + CCCCS	2.2	0.9	-0.7
CC(C)CCCCS + chlorine (ClCl) ⇌ CC(C)CC(Cl)CCS + hydrogen chloride (Cl)	-33.1	-31.6	23.2
CC(C)CCCC[N+](=O)[O-] + chlorine (ClCl) ⇌ CC(CCl)CCCC[N+](=O)[O-] + hydrogen chloride (Cl)	-28.8	-28.2	20.6
CC(C)CCCC[N+](=O)[O-] + methane (C) ⇌ CCCC(C)C + CC[N+](=O)[O-]	3.4	0.8	-0.6
CC(C)CCCC[N+](=O)[O-] + chlorine (ClCl) ⇌ CC(C)CCCC(Cl)[N+](=O)[O-] + hydrogen chloride (Cl)	-25.4	-24.4	17.9
CC(C)CCCC[N+](=O)[O-] + 3 hydrogen ([H][H]) ⇌ CC(C)CCCCN + 2 water (O)	-101.5	-98.7	72.3
CCCCC(=O)N=[N+]=[N-] ⇌ CCCCN=C=O + nitrogen (N#N)	-53.5	-64.7	47.4
CCCCC(=O)N=[N+]=[N-] + chlorine (ClCl) ⇌ CCC(Cl)CC(=O)N=[N+]=[N-] + hydrogen chloride (Cl)	-30.7	-29.9	21.9
CCCCC(=O)N=[N+]=[N-] + hydrogen ([H][H]) ⇌ CCCCC(N)=O + nitrogen (N#N)	-82.6	-84.9	62.2
CCCCC(=O)N=[N+]=[N-] + acetylene (C#C) ⇌ CCCCC(=O)n1ccnn1	-60.2	-47.4	34.8
CCCCC(=O)N=[N+]=[N-] + chlorine (ClCl) ⇌ CC(Cl)CCC(=O)N=[N+]=[N-] + hydrogen chloride (Cl)	-32.6	-31.5	23.1
CCCCC(=O)N=[N+]=[N-] + methane (C) ⇌ propane (CCC) + CCC(=O)N=[N+]=[N-]	2.7	0.9	-0.6
CCCCC(=O)OO + hydrogen ([H][H]) ⇌ CCCCC(=O)O + water (O)	-77.9	-80.5	59.0
CCCCC(=O)OO + chlorine (ClCl) ⇌ O=C(CCCCCl)OO + hydrogen chloride (Cl)	-28.6	-27.6	20.2
CCCCC(=O)OO + methane (C) ⇌ peracetic acid (CC(=O)OO) + butane (CCCC)	2.9	0.7	-0.5
CCCCC(=O)OO + chlorine (ClCl) ⇌ CCC(Cl)CC(=O)OO + hydrogen chloride (Cl)	-30.1	-29.4	21.5
CCCCC(=O)OO + dimethyl sulfide (CSC) ⇌ CCCCC(=O)O + dimethyl sulfoxide (CS(C)=O)	-47.4	-47.5	34.8
CCCCC(=O)OO + methane (C) ⇌ ethane (CC) + CCCC(=O)OO	2.8	2.0	-1.4
CCCCCCBr + chlorine (ClCl) ⇌ CCC(Cl)CCCBr + hydrogen chloride (Cl)	-32.9	-31.4	23.0
CCCCCCBr + hydrogen chloride (Cl) ⇌ CCCCCCCl + hydrogen bromide (Br)	2.2	2.1	-1.5
CCCCCCBr + chlorine (ClCl) ⇌ CC(Cl)CCCCBr + hydrogen chloride (Cl)	-32.2	-31.1	22.8
CCCCCCBr ⇌ C=CCCCC + hydrogen bromide (Br)	17.0	6.4	-4.7
CCCCCCBr + ammonia (N) ⇌ CCCCCCN + hydrogen bromide (Br)	6.4	6.9	-5.0
CCCCCCBr + methane (C) ⇌ bromomethane (CBr) + hexane (CCCCCC)	4.6	3.6	-2.7
CCCCCCC(C)(C)C + methane (C) ⇌ isobutane (CC(C)C) + CCCCCCC	4.3	2.5	-1.8
CCCCCCC(C)(C)C + chlorine (ClCl) ⇌ CCCC(Cl)CCC(C)(C)C + hydrogen chloride (Cl)	-32.3	-31.3	22.9
CCCCCCC(C)(C)C + chlorine (ClCl) ⇌ CCCCC(Cl)CC(C)(C)C + hydrogen chloride (Cl)	-30.3	-28.9	21.2